Car of single atoms of O, O26, computed

Start (Å):
O -4.23 -0.06 -0.06
O -2.95 0.07 0.11
O -1.75 -0.08 -0.09
O -0.61 -0.05 -0.05
O 0.76 0.03 0.01
O 2.01 -0.09 0.01
O 3.11 -0.03 0.02
O 4.28 0.24 -0.03
O 4.32 1.34 0.02
O 3.19 1.68 -0.09
O 1.93 1.89 0.11
O 1.48 3.07 0.03
O 0.47 3.40 -0.01
O -0.89 3.46 0.07
O -1.84 3.09 -0.03
O -2.41 1.97 -0.08
O -3.42 1.76 -0.02
O -4.40 1.27 0.07
O -1.40 -1.20 -0.03
O -3.82 -1.30 -0.07
O -3.09 -2.30 -0.03
O -1.94 -2.39 -0.04
O 3.81 -1.32 -0.01
O 1.38 -1.29 0.07
O 1.98 -2.43 -0.03
O 3.26 -2.29 -0.05

Relaxed: 2 O3 and 10 O2 (oxygen)
Energy released: 11776 kJ/mol, ±2%

Relaxed positions (Å):
O -5.69 -0.26 0.55
O -4.57 -0.44 0.96
O -1.95 1.06 0.34
O -0.75 1.10 0.23
O 2.17 0.62 -0.35
O 2.99 0.17 -1.20
O 3.89 -0.62 -0.77
O 7.14 -0.01 -0.26
O 6.55 1.04 -0.37
O 4.20 3.15 -0.78
O 4.19 2.99 0.42
O 1.36 4.83 -0.04
O 1.01 3.69 0.15
O -2.07 4.28 0.18
O -3.23 4.60 0.23
O -4.60 2.17 -1.13
O -5.66 2.77 -0.77
O -5.85 2.89 0.48
O -1.87 -2.06 0.54
O -4.98 -3.50 0.32
O -4.81 -4.68 0.54
O -1.70 -3.24 0.75
O 5.83 -2.87 0.09
O 1.29 -2.35 -0.47
O 1.59 -3.39 0.06
O 4.80 -3.49 0.05

Heated to 2200 K, 1.5 ps at each temperature: 12 O2 and 2 O